## Proton affinities (computed, isolated molecules, 298.15 K, machine-learned potential, ±2 kJ/mol)

### CSCP(C)C

ion formed: atom, proton affinity (kJ/mol)
- CSC[PH+](C)C: P, 952
- C[SH+]CP(C)C: S, 851

### Nc1ccc2c(CO)c[nH]c2c1

- [NH3+]c1ccc2c(CO)c[nH]c2c1: N, 907

### O=S(=O)(Cc1ccccc1)NCCO

- O=S(=[OH+])(Cc1ccccc1)NCCO: O, 878

### O=C(O)C(Nc1ccncc1)c1ccco1

- O=C(O)C(Nc1cc[nH+]cc1)c1ccco1: N, 1000
- O=C(O)C([NH2+]c1ccncc1)c1ccco1: N, 891
- OC(=[OH+])C(Nc1ccncc1)c1ccco1: O, 831

### CC(=O)Oc1cccc(O)c1

- CC(=O)[OH+]c1cccc(O)c1: O, 763
- CC(=O)Oc1cccc([OH2+])c1: O, 748

### O=Cc1nncs1

- O=Cc1n[nH+]cs1: N, 852
- O=Cc1[nH+]ncs1: N, 845
- [OH+]=Cc1nncs1: O, 772

### N#CCCN

- N#CCC[NH3+]: N, 872
- [NH+]#CCCN: N, 811

### CC(=O)Nc1csc(Cl)n1

- CC(=O)Nc1csc(Cl)[nH+]1: N, 903
- CC(=[OH+])Nc1csc(Cl)n1: O, 902

### C1CC(C2CCO2)C1

- C1CC(C2CC[OH+]2)C1: O, 845

### CCC1CCC(C(=O)O)C1

- CCC1CCC(C(O)=[OH+])C1: O, 826